## Computed bonds broken and formed (gas phase, 298.15 K, bond dissociation enthalpies in kJ/mol, from a machine-learned potential, ±2 kJ/mol)

OCc1ccc(CO)s1 + C → CC(O)c1ccc(CO)s1 + [H][H]: ΔH 37 kJ/mol
  broken: C-H in OCc1ccc(CO)s1 344, C-H in C 438
  formed: C-C in CC(O)c1ccc(CO)s1 310, H-H in [H][H] 435

Oc1ccc(-c2ccccc2)s1 + CCl → COc1ccc(-c2ccccc2)s1 + Cl: ΔH 7 kJ/mol
  broken: O-H in Oc1ccc(-c2ccccc2)s1 281, C-Cl in CCl 350
  formed: O-C in COc1ccc(-c2ccccc2)s1 193, H-Cl in Cl 431